Electron affinities of radicals (calculated, isolated molecules, 298.15 K, machine-learned potential, ±0.03 eV)

radical: anion, electron affinity (eV)
C[N]C1(C)CCC([N+](=O)[O-])CC1C=O: C[N-]C1(C)CCC([N+](=O)[O-])CC1C=O, 1.688
CNC1(C)CCC([N+](=O)[O-])C[C]1C=O: CNC1(C)CCC([N+](=O)[O-])C[C-]1C=O, 2.421